# Calculated conformers (gas phase, atoms numbered as in the SMILES, hydrogens last, machine-learned potential, ±0.4 kJ/mol)

## CC(C)/C=C\c1ccc(F)cc1

| conformer | shape | energy above the lowest (kJ/mol) |
| --- | --- | --- |
| 1 | C1-C2-C4-C5 -110°; C4-C5-C6-C7 41° | 0.00 |
| 2 | C1-C2-C4-C5 100°; C4-C5-C6-C7 114° | 16.46 |

## CC(C)/C=C\c1ccc(N)cc1

| conformer | shape | energy above the lowest (kJ/mol) |
| --- | --- | --- |
| 1 | C1-C2-C4-C5 -129°; C4-C5-C6-C7 143°; C8-C9-N10-H24 26° | 0.00 |
| 2 | C1-C2-C4-C5 -109°; C4-C5-C6-C7 -143°; C8-C9-N10-H24 157° | 0.09 |
| 3 | C1-C2-C4-C5 26°; C4-C5-C6-C7 60°; C8-C9-N10-H24 27° | 16.82 |
| 4 | C1-C2-C4-C5 -31°; C4-C5-C6-C7 -69°; C8-C9-N10-H24 -27° | 17.05 |

## CC(C)/C=C\c1ccco1

| conformer | shape | energy above the lowest (kJ/mol) |
| --- | --- | --- |
| 1 | C1-C2-C4-C5 -142°; C4-C5-C6-C7 175° | 0.00 |
| 2 | C1-C2-C4-C5 -93°; C4-C5-C6-C7 18° | 0.44 |
| 3 | C1-C2-C4-C5 64°; C4-C5-C6-C7 180° | 13.97 |
| 4 | C1-C2-C4-C5 63°; C4-C5-C6-C7 2° | 19.04 |

## C/C=C\B(O)O

| conformer | shape | energy above the lowest (kJ/mol) |
| --- | --- | --- |
| 1 | C2-C3-B4-O5 -177°; C3-B4-O5-H12 0°; C3-B4-O6-H13 -180° | 0.00 |
| 2 | C2-C3-B4-O5 -153°; C3-B4-O5-H12 -178°; C3-B4-O6-H13 3° | 4.25 |
| 3 | C2-C3-B4-O5 -179°; C3-B4-O5-H12 0°; C3-B4-O6-H13 180° | 4.54 |

## C/C=C\C(=O)OC

| conformer | shape | energy above the lowest (kJ/mol) |
| --- | --- | --- |
| 1 | C2-C3-C4-O5 0°; C3-C4-O6-C7 -180° | 0.00 |
| 2 | C2-C3-C4-O5 179°; C3-C4-O6-C7 -180° | 6.70 |

## C/C=C/CC

| conformer | shape | energy above the lowest (kJ/mol) |
| --- | --- | --- |
| 1 | C2-C3-C4-C5 118° | 0.00 |
| 2 | C2-C3-C4-C5 0° | 0.80 |